# Calculated deprotonation enthalpies (isolated molecules, 298.15 K, machine-learned potential, ±0.6 kcal/mol)

## O=P(O)(O)OCC(O)c1ccc(F)cc1

| ion formed | atom | deprotonation enthalpy (kcal/mol) |
| --- | --- | --- |
| O=P([O-])(O)OCC(O)c1ccc(F)cc1 | O | 317.5 |

## CC(=O)NCOC(=O)c1cccc(O)c1

| ion formed | atom | deprotonation enthalpy (kcal/mol) |
| --- | --- | --- |
| CC(=O)NCOC(=O)c1cccc([O-])c1 | O | 340.5 |
| CC(=O)[N-]COC(=O)c1cccc(O)c1 | N | 350.8 |
| [CH2-]C(=O)NCOC(=O)c1cccc(O)c1 | C | 365.1 |

## CC(=O)NN1CCC(O)C1

| ion formed | atom | deprotonation enthalpy (kcal/mol) |
| --- | --- | --- |
| CC(=O)[N-]N1CCC(O)C1 | N | 353.1 |
| CC(=O)NN1CCC([O-])C1 | O | 360.2 |
| [CH2-]C(=O)NN1CCC(O)C1 | C | 364.0 |

## O=C(O)C(NC1CC1)C(F)F

| ion formed | atom | deprotonation enthalpy (kcal/mol) |
| --- | --- | --- |
| O=C([O-])C(NC1CC1)C(F)F | O | 332.2 |
| O=C(O)[C-](NC1CC1)C(F)F | C | 349.9 |

## CCOC1(C(F)F)CC(B(O)O)CC1C(F)(F)F

| ion formed | atom | deprotonation enthalpy (kcal/mol) |
| --- | --- | --- |
| CCOC1(C(F)F)CC(B([O-])O)CC1C(F)(F)F | O | 346.3 |

## CC(=O)NCC(N)CC(C)(C)C

| ion formed | atom | deprotonation enthalpy (kcal/mol) |
| --- | --- | --- |
| CC(=O)[N-]CC(N)CC(C)(C)C | N | 354.6 |
| [CH2-]C(=O)NCC(N)CC(C)(C)C | C | 371.5 |
| CC(=O)NCC([NH-])CC(C)(C)C | N | 374.8 |